Effects of one substituent, computed (gas phase, 298.15 K, from a machine-learned potential, ±0.03 eV)

**Bond dissociation enthalpy**

substituent: molecule | product | bond dissociation enthalpy (eV)
- amino: Nc1ccc(-c2ccccc2)[nH]1 | NC1=CC=C(c2ccccc2)[N]1 + [H] | 3.217
- methylthio: CSc1ccc(-c2ccccc2)[nH]1 | CSC1=CC=C(c2ccccc2)[N]1 + [H] | 3.579
- cyclobutyl: c1ccc(-c2ccc(C3CCC3)[nH]2)cc1 | C1=C(c2ccccc2)[N]C(C2CCC2)=C1 + [H] | 3.691
- allyl: C=CCc1ccc(-c2ccccc2)[nH]1 | C=CCC1=CC=C(c2ccccc2)[N]1 + [H] | 3.745
- aminomethyl: NCc1ccc(-c2ccccc2)[nH]1 | NCC1=CC=C(c2ccccc2)[N]1 + [H] | 3.794
- trimethylsilyl: C[Si](C)(C)c1ccc(-c2ccccc2)[nH]1 | C[Si](C)(C)C1=CC=C(c2ccccc2)[N]1 + [H] | 3.903
- methylsulfonyl: CS(=O)(=O)c1ccc(-c2ccccc2)[nH]1 | CS(=O)(=O)C1=CC=C(c2ccccc2)[N]1 + [H] | 3.933
- methoxycarbonyl: COC(=O)c1ccc(-c2ccccc2)[nH]1 | COC(=O)C1=CC=C(c2ccccc2)[N]1 + [H] | 4.047

- tert-butyl: CC(C)(C)CNC(=O)c1cccc(F)c1 | CC(C)(C)C[N]C(=O)c1cccc(F)c1 + [H] | 4.586
- ethyl: CCCNC(=O)c1cccc(F)c1 | CCC[N]C(=O)c1cccc(F)c1 + [H] | 4.590
- H: CNC(=O)c1cccc(F)c1 | C[N]C(=O)c1cccc(F)c1 + [H] | 4.591
- isopropyl: CC(C)CNC(=O)c1cccc(F)c1 | CC(C)C[N]C(=O)c1cccc(F)c1 + [H] | 4.609
- methyl: CCNC(=O)c1cccc(F)c1 | CC[N]C(=O)c1cccc(F)c1 + [H] | 4.609
- carbamoyl: NC(=O)CNC(=O)c1cccc(F)c1 | NC(=O)C[N]C(=O)c1cccc(F)c1 + [H] | 4.640
- benzyl: O=C(NCCc1ccccc1)c1cccc(F)c1 | O=C([N]CCc1ccccc1)c1cccc(F)c1 + [H] | 4.662
- fluoro: O=C(NCF)c1cccc(F)c1 | O=C([N]CF)c1cccc(F)c1 + [H] | 4.684

**Deprotonation enthalpy**

substituent: molecule | product | deprotonation enthalpy (eV)
- nitro: CC(C)(C)CS(=O)(=O)NC[N+](=O)[O-] | CC(C)(C)CS(=O)(=O)[N-]C[N+](=O)[O-] | 14.264
- cyano: CC(C)(C)CS(=O)(=O)NCC#N | CC(C)(C)CS(=O)(=O)[N-]CC#N | 14.420
- trifluoromethyl: CC(C)(C)CS(=O)(=O)NCC(F)(F)F | CC(C)(C)CS(=O)(=O)[N-]CC(F)(F)F | 14.558
- acetoxy: CC(=O)OCNS(=O)(=O)CC(C)(C)C | CC(=O)OC[N-]S(=O)(=O)CC(C)(C)C | 14.667
- mercapto: CC(C)(C)CS(=O)(=O)NCS | CC(C)(C)CS(=O)(=O)[N-]CS | 14.681
- hydroxymethyl: CC(C)(C)CS(=O)(=O)NCCO | CC(C)(C)CS(=O)(=O)[N-]CCO | 14.683
- benzyl: CC(C)(C)CS(=O)(=O)NCCc1ccccc1 | CC(C)(C)CS(=O)(=O)[N-]CCc1ccccc1 | 14.920
- ethyl: CCCNS(=O)(=O)CC(C)(C)C | CCC[N-]S(=O)(=O)CC(C)(C)C | 14.969